Computed reaction energies (isolated molecules, 298.15 K, ±0.7 kcal/mol)

reaction: heat of reaction (kcal/mol); ΔG (kcal/mol)
C=CCNC(=O)NCSC + [H][H] (hydrogen) = CCCNC(=O)NCSC: -30.7; -23.1
C=CCNC(=O)NCSC + ClCl (chlorine) = C=CC(Cl)NC(=O)NCSC + Cl (hydrogen chloride): -31.8; -31.2
C=CCNC(=O)NCSC + C (methane) = C=C (ethylene) + CCNC(=O)NCSC: 4.2; 2.7
C=CCNC(=O)NCSC + Cl (hydrogen chloride) = CSCNC(=O)NCC(C)Cl: -20.2; -9.6
C=CCNC(=O)NCSC + Br (hydrogen bromide) = CSCNC(=O)NCC(C)Br: -21.4; -11.2
C=CCNC(=O)NCSC + O (water) = C=CCNC(=O)O + CSCN: 3.4; 0.9
C=CCNC(=O)NCSC + O (water) = CSCNC(=O)NCCCO: -8.1; 2.6
C=CCNC(=O)NCSC + O (water) = C=CCN + CSCNC(=O)O: 3.7; 1.8
CC(=O)Oc1cc(C(C)=O)n[nH]1 + ClCl (chlorine) = CC(=O)c1cc(OC(=O)CCl)[nH]n1 + Cl (hydrogen chloride): -21.7; -20.7
CC(=O)Oc1cc(C(C)=O)n[nH]1 + O[N+](=O)[O-] (nitric acid) = CC(=O)Oc1[nH]nc(C(C)=O)c1[N+](=O)[O-] + O (water): -19.3; -17.7
CC(=O)Oc1cc(C(C)=O)n[nH]1 + ClCl (chlorine) = CC(=O)Oc1[nH]nc(C(C)=O)c1Cl + Cl (hydrogen chloride): -22.8; -22.2
CC(=O)Oc1cc(C(C)=O)n[nH]1 + CN (methylamine) = CN=C(C)c1cc(OC(C)=O)[nH]n1 + O (water): -1.1; 0.1
CC(=O)Oc1cc(C(C)=O)n[nH]1 + NO (hydroxylamine) = CC(=O)Oc1cc(C(C)=NO)n[nH]1 + O (water): -10.9; -9.2
CC(=O)Oc1cc(C(C)=O)n[nH]1 + C#N (hydrogen cyanide) = CC(=O)Oc1cc(C(C)(O)C#N)n[nH]1: -7.8; 4.1
CC(=O)Oc1cc(C(C)=O)n[nH]1 + O (water) = CC(=O)Oc1cc(C(C)(O)O)n[nH]1: -2.3; 9.7
O=P(O)(O)Oc1ccccc1 (phenyl phosphate) + ClCl (chlorine) = O=P(O)(O)Oc1ccccc1Cl + Cl (hydrogen chloride): -27.7; -26.8
O=P(O)(O)Oc1ccccc1 (phenyl phosphate) + O[N+](=O)[O-] (nitric acid) = O=[N+]([O-])c1ccccc1OP(=O)(O)O + O (water): -28.0; -25.5
O=P(O)(O)Oc1ccccc1 (phenyl phosphate) + O (water) = O=P(O)(O)O (phosphoric acid) + Oc1ccccc1 (phenol): -0.9; -1.9
O=P(O)(O)Oc1ccccc1 (phenyl phosphate) + ClCl (chlorine) = O=P(O)(O)Oc1ccc(Cl)cc1 + Cl (hydrogen chloride): -28.8; -28.2
O=P(O)(O)Oc1ccccc1 (phenyl phosphate) + O[N+](=O)[O-] (nitric acid) = O=[N+]([O-])c1ccc(OP(=O)(O)O)cc1 + O (water): -30.0; -28.5
NCCNc1cccc(C(N)=O)c1 + C (methane) = CCN (ethylamine) + CNc1cccc(C(N)=O)c1: 6.5; 4.0
NCCNc1cccc(C(N)=O)c1 + ClCl (chlorine) = NCC(Cl)Nc1cccc(C(N)=O)c1 + Cl (hydrogen chloride): -32.8; -32.1
NCCNc1cccc(C(N)=O)c1 + C (methane) = CCNc1cccc(C(N)=O)c1 + CN (methylamine): 6.5; 4.1
NCCNc1cccc(C(N)=O)c1 + O[N+](=O)[O-] (nitric acid) = NCCNc1cc(C(N)=O)cc([N+](=O)[O-])c1 + O (water): -29.6; -28.1
NCCNc1cccc(C(N)=O)c1 + O[N+](=O)[O-] (nitric acid) = NCCNc1cc(C(N)=O)ccc1[N+](=O)[O-] + O (water): -31.0; -29.4
NCCNc1cccc(C(N)=O)c1 + O (water) = N (ammonia) + NCCNc1cccc(C(=O)O)c1: 0.3; 0.5
NCCNc1cccc(C(N)=O)c1 + ClCl (chlorine) = NCCNc1cccc(C(N)=O)c1Cl + Cl (hydrogen chloride): -26.7; -26.0
NCCNc1cccc(C(N)=O)c1 + ClCl (chlorine) = NC(=O)c1cccc(NCC(N)Cl)c1 + Cl (hydrogen chloride): -34.0; -33.2
COC(=O)C=CC1CC1C + O (water) = COC(=O)C(O)CC1CC1C: -8.8; 2.6
COC(=O)C=CC1CC1C + Br (hydrogen bromide) = COC(=O)C(Br)CC1CC1C: -12.2; -1.4
COC(=O)C=CC1CC1C + O (water) = COC(=O)CC(O)C1CC1C: -10.5; 0.8
COC(=O)C=CC1CC1C + ClCl (chlorine) = COC(=O)C=CC1C(C)C1Cl + Cl (hydrogen chloride): -28.1; -27.9
COC(=O)C=CC1CC1C + C (methane) = C=CC(=O)OC + CC1CC1C: 7.0; 5.2
COC(=O)C=CC1CC1C + Cl (hydrogen chloride) = COC(=O)C(Cl)CC1CC1C: -9.9; 1.1
COC(=O)C=CC1CC1C + Cl (hydrogen chloride) = COC(=O)CC(Cl)C1CC1C: -13.9; -3.1
COC(=O)C=CC1CC1C + C=CC=C (1,3-butadiene) = COC(=O)C1CC=CCC1C1CC1C: -38.4; -23.5
COC(=O)CC(C)C + ClCl (chlorine) = COC(=O)CC(C)(C)Cl + Cl (hydrogen chloride): -32.2; -31.0
COC(=O)CC(C)C + O (water) = CC(C)CC(=O)O + CO (methanol): 4.8; 3.6
COC(=O)CC(C)C + ClCl (chlorine) = CC(C)CC(=O)OCCl + Cl (hydrogen chloride): -28.4; -27.7
COC(=O)CC(C)C + C (methane) = CC (ethane) + CCCC(=O)OC: 4.4; 3.4